**Acidities (computed, gas phase, 298.15 K, machine-learned potential, ±0.02 eV)**

**Nc1nnon1**

| ion formed | atom | deprotonation enthalpy (eV) |
| --- | --- | --- |
| [NH-]c1nnon1 | N | 15.176 |

**O=C(O)CC1CCOC1=O**

| ion formed | atom | deprotonation enthalpy (eV) |
| --- | --- | --- |
| O=C([O-])CC1CCOC1=O | O | 14.620 |
| O=C(O)C[C-]1CCOC1=O | C | 15.140 |
| O=C(O)[CH-]C1CCOC1=O | C | 15.597 |

**O=C(O)n1cnnn1**

| ion formed | atom | deprotonation enthalpy (eV) |
| --- | --- | --- |
| O=C([O-])n1cnnn1 | O | 13.534 |

**O=C(O)c1ccc2ccc(F)nc2c1**

| ion formed | atom | deprotonation enthalpy (eV) |
| --- | --- | --- |
| O=C([O-])c1ccc2ccc(F)nc2c1 | O | 14.517 |

**NC(=O)c1nnns1**

| ion formed | atom | deprotonation enthalpy (eV) |
| --- | --- | --- |
| [NH-]C(=O)c1nnns1 | N | 14.801 |

**COC(=O)CS(=O)(=O)NC[N+](=O)[O-]**

| ion formed | atom | deprotonation enthalpy (eV) |
| --- | --- | --- |
| COC(=O)CS(=O)(=O)[N-]C[N+](=O)[O-] | N | 14.177 |
| COC(=O)[CH-]S(=O)(=O)NC[N+](=O)[O-] | C | 14.574 |
| COC(=O)CS(=O)(=O)N[CH-][N+](=O)[O-] | C | 14.581 |